Computed bond strengths (isolated molecules, 298.15 K, some bonds left out, machine-learned potential, ±0.5 kcal/mol)

NC1CCC(C=O)C1

bond: radicals formed; bond dissociation enthalpy (kcal/mol)
N-H: [NH]C1CCC(C=O)C1 + hydrogen atom ([H]); 101.1
C-H: NC1[CH]C(C=O)CC1 + hydrogen atom ([H]); 99.2
C-H: NC1[CH]CC(C=O)C1 + hydrogen atom ([H]); 98.7
C-H: NC1C[CH]C(C=O)C1 + hydrogen atom ([H]); 97.8
C-H: N[C]1CCC(C=O)C1 + hydrogen atom ([H]); 91.3
C-H: NC1CCC([C]=O)C1 + hydrogen atom ([H]); 89.7
C-H: NC1CC[C](C=O)C1 + hydrogen atom ([H]); 86.5
C-N: amino radical ([NH2]) + O=CC1C[CH]CC1; 85.5
C-C: NC1C[CH]CC1 + formyl radical ([CH]=O); 82.0

Cc1nc2ccc(Cl)cc2[nH]1

C-H: Cc1nc2ccc(Cl)[c]c2[nH]1 + hydrogen atom ([H]); 115.1
C-H: Cc1nc2c[c]c(Cl)cc2[nH]1 + hydrogen atom ([H]); 114.7
C-H: Cc1nc2[c]cc(Cl)cc2[nH]1 + hydrogen atom ([H]); 114.7
C-C: methyl radical ([CH3]) + Clc1ccc2n[c][nH]c2c1; 110.3
C-Cl: Cc1nc2cc[c]cc2[nH]1 + chlorine atom ([Cl]); 97.1
C-H: [CH2]c1nc2ccc(Cl)cc2[nH]1 + hydrogen atom ([H]); 90.6